**Computed enthalpies of isomers (gas phase, 298.15 K)**

C10H9N3O2 (±0.03 eV):

| isomer | ΔH relative to the lowest isomer listed (eV) |
| --- | --- |
| CC(=O)Nc1cc(C#N)cc(C(N)=O)c1 | 0.000 |
| N#C[C@H](NC(=O)c1ccccc1)C(N)=O | 0.337 |
| COC(=O)c1cc(-c2ccncc2)n[nH]1 | 1.221 |
| c1cnc(CO[C@H]2Nc3cocc32)nc1 | 4.483 |

C3H8BClO4 (±0.008 eV):

| isomer | ΔH relative to the lowest isomer listed (eV) |
| --- | --- |
| OB(O)C[C@H](O)[C@@H](O)Cl | 0.000 |
| OB(O)C[C@H](O)[C@H](O)Cl | 0.080 |

C9H8ClN7O4S3 (±0.015 eV):

| isomer | ΔH relative to the lowest isomer listed (eV) |
| --- | --- |
| CC(=O)[C@H](C)C#C[C@@](Cl)(Sc1nnon1)S(=O)(=O)Nc1nnsn1 | 0.000 |
| CC(=O)[C@H](C)C#C[C@](Cl)(Sc1nnon1)S(=O)(=O)Nc1nnsn1 | 0.048 |

C16H24 (±0.011 eV):

| isomer | ΔH relative to the lowest isomer listed (eV) |
| --- | --- |
| Cc1ccc([C@@H]2CC[C@@H](C(C)C)CC2)cc1 | 0.000 |
| Cc1ccc([C@@H]2CC[C@H](C(C)C)CC2)cc1 | 0.207 |

C7H9BrO3 (±0.009 eV):

| isomer | ΔH relative to the lowest isomer listed (eV) |
| --- | --- |
| C=CO[C@H](/C=C/Br)OC(C)=O | 0.000 |
| C=CO[C@H](/C=C\Br)OC(C)=O | 0.015 |

C8H7NS (±0.02 eV):

| isomer | ΔH relative to the lowest isomer listed (eV) |
| --- | --- |
| C#Cc1cccnc1SC | 0.000 |
| C#Cc1cc(SC)ccn1 | 0.149 |

C13H16ClN (±0.011 eV):

| isomer | ΔH relative to the lowest isomer listed (eV) |
| --- | --- |
| CN(/C=C/C1CC1)Cc1ccc(Cl)cc1 | 0.000 |
| CN(/C=C\C1CC1)Cc1ccc(Cl)cc1 | 0.096 |

C12H18N2O2 (±0.011 eV):

| isomer | ΔH relative to the lowest isomer listed (eV) |
| --- | --- |
| CCO[C@H]1C[C@H](C(C)C)c2nccnc2O1 | 0.000 |
| CCO[C@H]1C[C@@H](C(C)C)c2nccnc2O1 | 0.083 |